**Isomers of C14H20F2N4O, calculated (gas phase, 298.15 K, machine-learned potential, ±1.3 kJ/mol)**

| isomer | enthalpy above the lowest of these (kJ/mol) |
| --- | --- |
| FC(F)[C@@]1(O[C@H]2CCNCN2)CCCc2cnncc2C1 | 0.0 |
| FC(F)[C@@]1(O[C@@H]2CCNCN2)CCCc2cnncc2C1 | 3.3 |